## Geometry of C[C@@H](C=O)c1nnc([C@H](C)C[C@H](Cl)Br)nc1S(C)(=O)=O, C11H15BrClN3O3S (computed, gas phase, Å, at the energy minimum)

Rotational constants (GHz): 0.445, 0.126, 0.118

35
C11H15BrClN3O3S
C 0.7242 4.0265 -0.6312
C 0.4210 3.0105 0.4701
C -0.8358 3.4428 1.1966
O -1.8451 2.7858 1.2783
C 0.2686 1.6015 -0.0328
N 0.1968 1.4459 -1.3541
N 0.0258 0.2409 -1.8827
C -0.0983 -0.8017 -1.0653
C -0.3111 -2.1523 -1.6848
C -1.7410 -2.6128 -1.3956
C 0.6806 -3.1877 -1.1532
C 2.1051 -3.0926 -1.6601
Cl 2.9083 -1.5824 -1.1909
Br 2.1882 -3.3213 -3.5904
N -0.0803 -0.7269 0.2723
C 0.1258 0.4656 0.7823
S 0.2184 0.4385 2.5876
C -1.4425 0.0572 3.0256
O 0.5338 1.7602 3.0457
O 1.0606 -0.6590 2.9418
H -0.0640 4.0464 -1.3791
H 1.6540 3.7748 -1.1341
H 0.8249 5.0177 -0.1908
H 1.2162 3.0450 1.2161
H -0.7798 4.4507 1.6406
H -0.1800 -2.0321 -2.7594
H -1.9377 -3.5628 -1.8899
H -1.8876 -2.7428 -0.3231
H -2.4629 -1.8816 -1.7564
H 0.7130 -3.1308 -0.0623
H 0.3222 -4.1823 -1.4245
H 2.7140 -3.8953 -1.2626
H -1.4535 0.0115 4.1128
H -1.6940 -0.9078 2.5954
H -2.0876 0.8509 2.6581